## Electron affinities of radicals (computed, isolated molecules, 298.15 K, ±2 kJ/mol)

| radical | anion | electron affinity (kJ/mol) |
| --- | --- | --- |
| CC1C[N]C2NCCC12 | CC1C[N-]C2NCCC12 | 86.0 |
| CC1CNC2[N]CCC12 | CC1CNC2[N-]CCC12 | 98.2 |
| CC1C[N]CC(C=NCc2c(Br)cc(Br)cc2C(C)(C)C)C1 | CC1C[N-]CC(C=NCc2c(Br)cc(Br)cc2C(C)(C)C)C1 | 100.9 |
| CC1C[N]CC(Cl)C1 | CC1C[N-]CC(Cl)C1 | 124.0 |
| CC1C[N]CC2CCC12 | CC1C[N-]CC2CCC12 | 77.2 |
| CC1C[N]CCC1C(=O)OC=NO | CC1C[N-]CCC1C(=O)OC=NO | 116.8 |
| CC1CNCC[C]1C(=O)OC=NO | CC1CNCC[C-]1C(=O)OC=NO | 204.4 |
| CC1CNCCC1C(=O)OC=N[O] | CC1CNCCC1C(=O)OC=N[O-] | 185.0 |
| CC1C[N]CCC1C(F)F | CC1C[N-]CCC1C(F)F | 103.9 |
| CC1CNCNC1(CCC(=N[O])C1(F)CNCNC1)[Si](C)(C)C | CC1CNCNC1(CCC(=N[O-])C1(F)CNCNC1)[Si](C)(C)C | 212.1 |